## Reaction energies, calculated (isolated molecules, 298.15 K, machine-learned potential, ±0.03 eV)

reaction                                                       type                                                reaction enthalpy (eV)
COc1cnnc(F)c1 + ClCl ⇌ COc1cnnc(F)c1Cl + Cl                    chlorination of the aromatic ring                   -1.025
COc1cnnc(F)c1 + O[N+](=O)[O-] ⇌ COc1cc(F)nnc1[N+](=O)[O-] + O  nitration of the aromatic ring with nitric acid     -0.915
COc1cnnc(F)c1 + ClCl ⇌ COc1cc(F)nnc1Cl + Cl                    chlorination of the aromatic ring                   -1.178
COc1cnnc(F)c1 + O[N+](=O)[O-] ⇌ COc1cnnc(F)c1[N+](=O)[O-] + O  nitration of the aromatic ring with nitric acid     -0.701
CCN1CCNCC1 + C ⇌ CC + CN1CCNCC1                                exchange of groups with methane                     0.147
CCN1CCNCC1 + ClCl ⇌ CC(Cl)N1CCNCC1 + Cl                        chlorination of a saturated carbon                  -1.562
CCN1CCNCC1 + ClCl ⇌ ClCCN1CCNCC1 + Cl                          chlorination of a saturated carbon                  -1.221
O=C1CC1CCO ⇌ C=CC1CC1=O + O                                    loss of water                                       0.427
O=C1CC1CCO + NO ⇌ OCCC1CC1=NO + O                              oxime formation                                     -0.606
O=C1CC1CCO + C#N ⇌ N#CC1(O)CC1CCO                              addition of hydrogen cyanide to the carbonyl group  -1.127
O=C1CC1CCO + ClCl ⇌ O=C1CC1CC(O)Cl + Cl                        chlorination of a saturated carbon                  -1.503
COC(=O)CC(=S)C=O + NO ⇌ COC(=O)CC(=S)C=NO + O                  oxime formation                                     -0.683
COC(=O)CC(=S)C=O + ClCl ⇌ COC(=O)C(Cl)C(=S)C=O + Cl            chlorination of a saturated carbon                  -0.965
COC(=O)CC(=S)C=O + CO ⇌ COC(=O)CC(=S)C(O)OC                    addition of methanol to the carbonyl group          -0.570
COC(=O)CC(=S)C=O + [H][H] ⇌ COC(=O)CC(=S)CO                    hydrogenation of the C=O bond                       -0.860
CC(CCl)CN(C)C + ClCl ⇌ CN(C)CC(CCl)CCl + Cl                    chlorination of a saturated carbon                  -1.231
CC(CCl)CN(C)C + C ⇌ CCCCl + CCN(C)C                            exchange of groups with methane                     0.217
CC(CCl)CN(C)C + O ⇌ CC(CO)CN(C)C + Cl                          exchange of chlorine for hydroxyl                   0.159
CC(CCl)CN(C)C + C ⇌ CC(C)CN(C)C + CCl                          exchange of groups with methane                     0.230